**Conformers, computed (gas phase, atoms numbered as in the SMILES, hydrogens last, machine-learned potential, ±0.004 eV)**

CC/C=C(/[C@H](CC)[Si](C)(C)c1nnn[nH]1)C(C)(C)C

conformer: shape | relative energy (eV)
1: C1-C2-C3-C4 -114°; C3-C4-C5-C6 52°; C4-C5-C6-C7 58°; C4-C5-Si8-C9 180°; C5-Si8-C11-N12 72° | 0.000
2: C1-C2-C3-C4 -115°; C3-C4-C5-C6 54°; C4-C5-C6-C7 62°; C4-C5-Si8-C9 -47°; C5-Si8-C11-N12 -107° | 0.050
3: C1-C2-C3-C4 -175°; C3-C4-C5-C6 54°; C4-C5-C6-C7 63°; C4-C5-Si8-C9 -43°; C5-Si8-C11-N12 -60° | 0.107
4: C1-C2-C3-C4 142°; C3-C4-C5-C6 55°; C4-C5-C6-C7 172°; C4-C5-Si8-C9 -144°; C5-Si8-C11-N12 89° | 0.125

CC/C=C(\[C@H](CC)[Si](C)(C)c1nnn[nH]1)C(C)(C)C

1: C1-C2-C3-C4 -110°; C3-C4-C5-C6 56°; C4-C5-C6-C7 56°; C4-C5-Si8-C9 -134°; C5-Si8-C11-N12 -142° | 0.000
2: C1-C2-C3-C4 -109°; C3-C4-C5-C6 59°; C4-C5-C6-C7 56°; C4-C5-Si8-C9 3°; C5-Si8-C11-N12 -74° | 0.055
3: C1-C2-C3-C4 150°; C3-C4-C5-C6 59°; C4-C5-C6-C7 154°; C4-C5-Si8-C9 -119°; C5-Si8-C11-N12 -85° | 0.064
4: C1-C2-C3-C4 -102°; C3-C4-C5-C6 -106°; C4-C5-C6-C7 47°; C4-C5-Si8-C9 -158°; C5-Si8-C11-N12 -170° | 0.171
5: C1-C2-C3-C4 -142°; C3-C4-C5-C6 -129°; C4-C5-C6-C7 67°; C4-C5-Si8-C9 102°; C5-Si8-C11-N12 -76° | 0.206

CC(=O)c1ncnnc1C(=O)[C@]1(C(C)=O)OCC[C@@H]1F

1: C1-C2-C4-N5 -25°; N8-C9-C10-O11 -54°; C9-C10-C12-C13 125°; C10-C12-C13-C14 34° | 0.000
2: C1-C2-C4-N5 51°; N8-C9-C10-O11 -140°; C9-C10-C12-C13 138°; C10-C12-C13-C14 -62° | 0.022
3: C1-C2-C4-N5 -61°; N8-C9-C10-O11 152°; C9-C10-C12-C13 -54°; C10-C12-C13-C14 -55° | 0.048
4: C1-C2-C4-N5 -33°; N8-C9-C10-O11 -56°; C9-C10-C12-C13 154°; C10-C12-C13-C14 -63° | 0.057